# Tautomers (calculated, gas phase, 298.15 K, machine-learned potential, ±0.5 kcal/mol)

| tautomer A | tautomer B | ΔH (A to B) (kcal/mol) | ΔG (A to B) (kcal/mol) |
| --- | --- | --- | --- |
| COC(CC(F)(F)F)=C(O)O | COC(CC(F)(F)F)C(=O)O | -21.8 | -21.1 |
| COC(C=CO)C(=O)O | COC(CC=O)C(=O)O | -9.2 | -8.9 |
| COC(CC=O)=C(O)O | COC(CC=O)C(=O)O | -23.7 | -24.0 |
| COC(C=CO)=C(O)O | COC(CC=O)C(=O)O | -27.5 | -28.0 |
| COC(CCN)=C(O)O | COC(CCN)C(=O)O | -21.5 | -20.9 |
| COC=C(N)C(O)O | COCC(N)C(=O)O | -21.1 | -20.4 |
| COCC(N)=C(O)O | COCC(N)C(=O)O | -20.8 | -20.4 |
| COCC(=N)C(O)O | COCC(N)C(=O)O | -19.4 | -18.8 |
| COCCC(B(O)O)=C(O)O | COCCC(B(O)O)C(=O)O | -11.6 | -12.0 |
| COc1ccc(CC(C#N)=C(O)O)cc1 | COc1ccc(CC(C#N)C(=O)O)cc1 | -15.3 | -15.1 |
| COc1ccc(CC=C(O)O)cc1 | COc1ccc(CCC(=O)O)cc1 | -25.0 | -24.8 |
| CP(C)CC=C(O)O | CP(C)CCC(=O)O | -22.7 | -23.1 |
| CS(=O)(=O)C(CC#N)=C(O)O | CS(=O)(=O)C(CC#N)C(=O)O | -10.4 | -11.1 |
| CS(=O)(=O)CC(=C(O)O)C1CCC1 | CS(=O)(=O)CC(C(=O)O)C1CCC1 | -19.0 | -19.5 |
| CS(=O)(=O)CC(=C(O)O)S(C)(=O)=O | CS(=O)(=O)CC(C(=O)O)S(C)(=O)=O | -5.8 | -7.0 |
| CSCC(C(=O)O)=C(C)O | CSCC(C(C)=O)C(=O)O | 1.6 | 2.2 |
| C=C(O)C(CSC)C(=O)O | CSCC(C(C)=O)C(=O)O | -10.0 | -10.0 |
| CSCC(C(C)=O)=C(O)O | CSCC(C(C)=O)C(=O)O | -3.8 | -4.0 |
| C=C(O)C(CSC)=C(O)O | CSCC(C(C)=O)C(=O)O | -27.0 | -26.9 |